Computed reaction enthalpies from bond strengths (gas phase, 298.15 K, bond dissociation enthalpies in kcal/mol, ±0.5 kcal/mol):

C#Cc1nccc([N+](=O)[O-])n1 + C -> Cc1nccc([N+](=O)[O-])n1 + C#C; broken C-C in C#Cc1nccc([N+](=O)[O-])n1 133.9, C-H in C 104.7; formed C-C in Cc1nccc([N+](=O)[O-])n1 105.0, C-H in C#C 133.2; ΔH 238.6 - 238.2 = 0.4 kcal/mol

CSCN(C)C(=O)CC(C)C + Cl -> CSCN(C)C(=O)CC(C)CCl + [H][H]; broken C-H in CSCN(C)C(=O)CC(C)C 101.8, Cl-H in Cl 103.0; formed C-Cl in CSCN(C)C(=O)CC(C)CCl 85.3, H-H in [H][H] 104.1; ΔH 204.8 - 189.4 = 15.4 kcal/mol

CSC(C)CCC(C)C + Cl -> CSC(C)CCC(C)Cl + C; broken C-C in CSC(C)CCC(C)C 88.1, Cl-H in Cl 103.0; formed C-Cl in CSC(C)CCC(C)Cl 86.6, C-H in C 104.7; ΔH 191.1 - 191.3 = -0.2 kcal/mol

ON=CC1CCNC1Cl + F -> ON=CF + ClC1CCCN1; broken C-C in ON=CC1CCNC1Cl 92.7, F-H in F 136.3; formed C-F in ON=CF 119.5, C-H in ClC1CCCN1 96.3; ΔH 229.0 - 215.8 = 13.2 kcal/mol

COP(=O)(OC)OC(C)CCC(=O)O + C -> CC(C)CCC(=O)O + COP(=O)(O)OC; broken C-O in COP(=O)(OC)OC(C)CCC(=O)O 95.0, C-H in C 104.7; formed C-C in CC(C)CCC(=O)O 88.1, O-H in COP(=O)(O)OC 113.7; ΔH 199.7 - 201.8 = -2.1 kcal/mol